## Conformers, computed (gas phase, atoms numbered as in the SMILES, hydrogens last, machine-learned potential, ±0.004 eV)

### C#CC[C@@H](O)/C=C\C(=O)Cl

| conformer | shape | energy above the lowest (eV) |
| --- | --- | --- |
| 1 | C2-C3-C4-O5 56°; C3-C4-O5-H15 -54°; C3-C4-C6-C7 84°; C6-C7-C8-O9 -13° | 0.000 |
| 2 | C2-C3-C4-O5 -179°; C3-C4-O5-H15 -166°; C3-C4-C6-C7 170°; C6-C7-C8-O9 16°; hydrogen bond O5-H···O9 2.05 Å | 0.018 |
| 3 | C2-C3-C4-O5 -66°; C3-C4-O5-H15 -166°; C3-C4-C6-C7 164°; C6-C7-C8-O9 18°; hydrogen bond O5-H···O9 2.10 Å | 0.073 |
| 4 | C2-C3-C4-O5 174°; C3-C4-O5-H15 63°; C3-C4-C6-C7 -84°; C6-C7-C8-O9 6°; hydrogen bond O5-H···O9 1.88 Å | 0.082 |
| 5 | C2-C3-C4-O5 67°; C3-C4-O5-H15 -163°; C3-C4-C6-C7 166°; C6-C7-C8-O9 17°; hydrogen bond O5-H···O9 2.12 Å | 0.099 |

### C#CC[C@@H](O)/C=C\C(=O)F

| conformer | shape | energy above the lowest (eV) |
| --- | --- | --- |
| 1 | C2-C3-C4-O5 57°; C3-C4-O5-H15 -54°; C3-C4-C6-C7 83°; C6-C7-C8-O9 -10° | 0.000 |
| 2 | C2-C3-C4-O5 -180°; C3-C4-O5-H15 -165°; C3-C4-C6-C7 172°; C6-C7-C8-O9 13°; hydrogen bond O5-H···O9 2.04 Å | 0.013 |
| 3 | C2-C3-C4-O5 174°; C3-C4-O5-H15 63°; C3-C4-C6-C7 -84°; C6-C7-C8-O9 4°; hydrogen bond O5-H···O9 1.87 Å | 0.066 |
| 4 | C2-C3-C4-O5 57°; C3-C4-O5-H15 -55°; C3-C4-C6-C7 85°; C6-C7-C8-O9 173° | 0.067 |
| 5 | C2-C3-C4-O5 -66°; C3-C4-O5-H15 -165°; C3-C4-C6-C7 167°; C6-C7-C8-O9 14°; hydrogen bond O5-H···O9 2.08 Å | 0.070 |

### C#CC[C@@H](O)/C=C\C(=O)S(C)(=O)=O

| conformer | shape | energy above the lowest (eV) |
| --- | --- | --- |
| 1 | C2-C3-C4-O5 57°; C3-C4-O5-H18 -54°; C3-C4-C6-C7 82°; C6-C7-C8-O9 -11°; C7-C8-S10-C11 -180° | 0.000 |
| 2 | C2-C3-C4-O5 -180°; C3-C4-O5-H18 -165°; C3-C4-C6-C7 171°; C6-C7-C8-O9 16°; C7-C8-S10-C11 -178°; hydrogen bond O5-H···O9 2.05 Å | 0.021 |
| 3 | C2-C3-C4-O5 -59°; C3-C4-O5-H18 48°; C3-C4-C6-C7 85°; C6-C7-C8-O9 -10°; C7-C8-S10-C11 180° | 0.026 |
| 4 | C2-C3-C4-O5 -177°; C3-C4-O5-H18 -165°; C3-C4-C6-C7 142°; C6-C7-C8-O9 -165°; C7-C8-S10-C11 157°; hydrogen bond O5-H···O13 2.00 Å | 0.047 |

### C#CC[C@@H](O)/C=C\C(=O)[N+](=O)[O-]

| conformer | shape | energy above the lowest (eV) |
| --- | --- | --- |
| 1 | C2-C3-C4-O5 57°; C3-C4-O5-H17 -54°; C3-C4-C6-C7 83°; C6-C7-C8-O9 -10°; C7-C8-N10-O11 0° | 0.000 |
| 2 | C2-C3-C4-O5 -58°; C3-C4-O5-H17 46°; C3-C4-C6-C7 86°; C6-C7-C8-O9 -11°; C7-C8-N10-O11 -8° | 0.023 |
| 3 | C2-C3-C4-O5 -179°; C3-C4-O5-H17 -163°; C3-C4-C6-C7 169°; C6-C7-C8-O9 14°; C7-C8-N10-O11 178°; hydrogen bond O5-H···O9 2.10 Å | 0.033 |
| 4 | C2-C3-C4-O5 -67°; C3-C4-O5-H17 -169°; C3-C4-C6-C7 92°; C6-C7-C8-O9 -14°; C7-C8-N10-O11 22° | 0.098 |

### C#CC[C@@H](O)/C=C/C(=O)c1ccc(C#N)cc1

| conformer | shape | energy above the lowest (eV) |
| --- | --- | --- |
| 1 | C2-C3-C4-O5 57°; C3-C4-O5-H22 -53°; C3-C4-C6-C7 -122°; C6-C7-C8-O9 -12°; C7-C8-C10-C11 164° | 0.000 |
| 2 | C2-C3-C4-O5 -58°; C3-C4-O5-H22 49°; C3-C4-C6-C7 -128°; C6-C7-C8-O9 7°; C7-C8-C10-C11 -166° | 0.033 |
| 3 | C2-C3-C4-O5 177°; C3-C4-O5-H22 -172°; C3-C4-C6-C7 -111°; C6-C7-C8-O9 15°; C7-C8-C10-C11 19° | 0.071 |
| 4 | C2-C3-C4-O5 174°; C3-C4-O5-H22 176°; C3-C4-C6-C7 111°; C6-C7-C8-O9 -16°; C7-C8-C10-C11 -19° | 0.083 |

### C=C(C)C(=O)/C=C/[C@@H](O)C1CCC1

| conformer | shape | energy above the lowest (eV) |
| --- | --- | --- |
| 1 | C1-C2-C4-O5 -171°; C2-C4-C6-C7 -174°; C6-C7-C8-O9 -2°; C7-C8-O9-H22 175°; C7-C8-C10-C11 172° | 0.000 |
| 2 | C1-C2-C4-O5 169°; C2-C4-C6-C7 168°; C6-C7-C8-O9 -13°; C7-C8-O9-H22 -62°; C7-C8-C10-C11 -175° | 0.003 |
| 3 | C1-C2-C4-O5 175°; C2-C4-C6-C7 178°; C6-C7-C8-O9 0°; C7-C8-O9-H22 66°; C7-C8-C10-C11 -177° | 0.032 |
| 4 | C1-C2-C4-O5 170°; C2-C4-C6-C7 173°; C6-C7-C8-O9 123°; C7-C8-O9-H22 -53°; C7-C8-C10-C11 -172° | 0.037 |
| 5 | C1-C2-C4-O5 -177°; C2-C4-C6-C7 -177°; C6-C7-C8-O9 -10°; C7-C8-O9-H22 -61°; C7-C8-C10-C11 -56° | 0.054 |